Calculated torsional profiles of C#Cc1cccc(C=C)c1 (isolated molecules, the rest relaxed at each angle, atoms numbered as in the SMILES, hydrogens last, machine-learned potential, ±0.1 kcal/mol)

C6-C7-C8-C9 angle (degrees): torsional energy (kcal/mol)
- -165: 0.0
- -150: 0.3
- -135: 0.9
- -120: 2.0
- -105: 3.1
- -90: 3.5
- -75: 3.1
- -60: 2.1
- -45: 1.0
- -30: 0.3
- -15: 0.0
- 0: 0.0
- 15: 0.0
- 30: 0.3
- 45: 1.0
- 60: 2.1
- 75: 3.1
- 90: 3.5
- 105: 3.1
- 120: 2.0
- 135: 0.9
- 150: 0.3
- 165: 0.0
- 180: 0.0